# Geometry (computed, gas phase, Å, at the energy minimum)

42
C13H26N2O
H 1.7390 0.5686 -1.4307
C 1.8059 -0.5865 2.1760
H -1.5005 0.2574 -3.9955
C -0.6801 0.8664 -2.1050
C -1.7201 0.9663 -3.1976
C 0.9837 0.6478 1.8061
H -1.7437 1.9713 -3.6138
H 0.0415 0.6410 2.3533
H 1.8214 -2.7191 1.8650
H -1.5604 -1.0384 -1.6470
H 3.3770 1.3651 0.8425
C 2.9514 1.5424 -0.1438
C -0.1930 -0.6103 -0.0290
H 0.1185 -1.1348 -2.1212
C -1.9948 -2.0717 0.8005
H 1.5155 1.5608 2.0862
H -2.8732 -2.0634 1.4421
H -2.7037 0.7362 -2.7886
C -2.4399 0.2325 0.7783
H 1.9568 -0.6129 3.2568
C 1.1362 -1.8821 1.7164
O -1.0452 1.8049 -1.1083
H 0.2288 -2.7401 -0.0615
N -1.3722 -0.7546 0.8743
H 0.2604 -2.0672 2.3393
H 2.6145 2.5857 -0.1769
C -0.5896 -0.5536 -1.5252
H -2.3314 -2.3458 -0.2105
H -1.3358 -2.8539 1.1638
N 1.9297 0.5505 -0.4398
H 1.6068 -1.7119 -0.3721
C 0.7212 -1.8184 0.2475
C -0.0741 1.9640 -0.0861
H 3.7535 1.4296 -0.8708
C 0.6570 0.6656 0.3132
H -3.1872 -0.0226 1.5286
H -2.0893 1.2321 0.9963
H 0.6687 2.6983 -0.4136
H 0.2902 1.1632 -2.5277
H -2.9368 0.2544 -0.2003
H -0.5991 2.3995 0.7628
H 2.7925 -0.5164 1.7163
SMILES: CN[C@]12CCCC[C@]1(N(C)C)C[C@@H](C)OC2

42
C13H26N2O
H -2.3275 -1.4820 -1.4963
H 0.0019 1.1328 2.2405
C -0.1944 1.2054 1.1664
C 0.5870 2.3824 0.5946
H 2.6863 -0.8135 -1.6939
H 0.6869 4.5236 0.7395
H 0.2460 3.7105 2.2498
H -2.5407 -0.1519 0.3066
N -1.3709 0.3802 -1.4625
H 1.6601 2.2621 0.7938
H 0.4650 -2.4317 2.1104
C -0.4643 -1.8777 2.1913
C 0.1192 3.6999 1.1678
H -1.2513 -2.5925 2.4278
H -1.3851 1.2556 -1.9633
H 1.6372 -0.7004 1.9167
C 0.5507 -1.1702 -1.8143
H 0.7485 1.4415 -2.5212
H 1.9105 1.1235 -1.2302
H 1.3932 -2.6696 0.3373
H 0.5113 -0.9631 -2.8869
H -0.3873 -1.1850 3.0434
H 2.2232 0.2466 0.5919
C 0.0093 0.0516 -1.0618
H -1.2495 1.4422 1.0348
N -0.8337 -1.2142 0.9456
H -2.8526 -1.6862 1.1380
H -1.7686 -0.9777 -3.0933
C 2.0243 -1.8141 0.0929
C 0.8509 1.2768 -1.4473
C -2.1767 -0.6189 -2.1429
O 0.4045 2.4589 -0.8155
H -2.3842 -0.2601 2.0679
H 3.0413 -2.0608 0.4026
H -0.9352 3.8476 0.9376
C -2.2269 -0.7933 1.1192
C 1.9622 -1.5799 -1.4083
H -0.1139 -2.0129 -1.6215
C 1.5480 -0.5721 0.8383
C 0.1076 -0.1453 0.4934
H -3.1549 -0.1821 -2.3416
H 2.2427 -2.4862 -1.9474
SMILES: CN[C@]12CCCC[C@@]1(N(C)C)C[C@H](C)OC2

23
C7H10N2O4
H 1.2713 1.5192 1.9204
O 1.0202 -1.2831 -1.9025
C 0.8170 -0.4169 1.0878
H 0.8062 1.8555 -0.4722
O -2.0597 1.6019 -1.0412
N 1.2972 -1.1095 2.3313
C -0.9255 -0.4701 -0.7256
C -0.3610 -1.1771 0.5039
O 2.4974 -1.3011 2.4383
H -1.3677 0.4145 -3.0811
H 1.6689 -0.4319 0.4137
H -0.3764 0.9601 2.2054
O 0.4586 -1.4054 3.1702
C -0.0298 -0.6749 -1.9563
H -0.3915 2.7570 0.4559
H -1.1352 -1.2495 1.2668
H -0.0533 -2.1838 0.2265
H 0.0202 -0.1961 -3.9318
C -0.0363 1.7566 0.2213
H -1.9071 -0.8753 -0.9731
C 0.4257 1.0035 1.4668
C -1.1195 1.0287 -0.5352
N -0.5195 -0.1225 -3.0893
SMILES: NC(=O)[C@H]1C[C@H]([N+](=O)[O-])CCC1=O

23
C7H10N2O4
O 1.1081 1.3257 2.7507
C 0.3021 0.9063 0.5666
H -0.5354 -1.0238 1.1024
H 1.2584 1.2556 0.1625
O -1.7192 1.9215 -0.3187
N 0.8224 -2.7559 -0.4298
C -0.7448 1.2190 -0.4906
H -1.2853 -1.3981 -1.3040
C 0.2081 1.5363 1.9578
H -0.9274 2.7066 3.1438
H 1.7132 -0.9720 -0.9599
H 1.1839 -0.8325 1.4623
H -1.5658 2.4548 1.5238
H 0.4382 0.9562 -2.2324
C 0.4079 -0.6219 0.7292
H -0.0893 -1.4323 -2.5984
O 1.8721 -3.2944 -0.7434
O -0.1639 -3.3285 0.0073
H -1.3034 0.7891 -2.4934
C -0.4868 0.5449 -1.8188
C 0.7268 -1.2676 -0.6079
N -0.8767 2.2800 2.2367
C -0.3430 -0.9688 -1.6458
SMILES: NC(=O)[C@H]1C[C@@H]([N+](=O)[O-])CCC1=O

41
C15H23NO2
H -0.4235 1.4352 -1.9216
H 0.8195 -0.5800 -2.4335
H -1.3816 2.3151 2.7795
H -1.7188 0.3001 -2.3040
C 0.8674 -0.3099 -0.2677
H -0.6500 -0.8799 1.1867
C -2.3131 1.9026 2.3917
H 0.0169 -4.0647 -1.1577
C -0.2688 0.0231 0.7074
N 2.6236 -0.9016 2.6367
H -0.9790 -2.2100 -2.5072
C 0.1369 -0.6252 -1.5800
C 2.2737 -1.1384 1.5592
H -2.3273 0.1875 -0.0032
O 3.5040 -2.4137 -1.2309
H -1.7585 4.3670 1.3008
H 1.2637 -3.1454 -1.9776
H -3.4955 1.9592 0.6056
C 1.1696 -2.8144 0.1447
H -3.1280 2.2154 3.0445
C -2.5657 2.4072 0.9809
H 3.7964 0.4958 0.0867
H -2.2532 0.8160 2.4297
C -2.6813 3.9148 0.9390
C -0.5118 -2.0074 -1.5420
H 1.9273 -3.5662 0.3578
O -1.5193 2.0678 0.0769
C 3.8501 -0.1005 -0.8219
C 3.1171 -1.4101 -0.6841
H 0.4257 -2.8640 0.9421
H 0.0557 0.6994 1.4938
H -2.8572 4.2544 -0.0793
H 4.8842 -0.3071 -1.0797
H -1.3162 -2.0149 -0.7998
C 0.5026 -3.0893 -1.1992
C 1.8323 -1.4280 0.1876
H -3.5032 4.2505 1.5700
C -0.8944 0.4984 -1.6198
H 3.3990 0.4744 -1.6320
H 1.4450 0.6053 -0.4137
C -1.3645 0.6813 -0.1666
SMILES: CC(=O)[C@]1(C#N)CCC[C@H]2C[C@H](OC(C)C)C[C@H]21

41
C15H23NO2
H -4.6428 -0.5566 -1.2148
C -0.6951 0.7413 0.4683
H 3.5492 0.2919 -1.1986
O -2.2128 -0.8632 -0.4557
C 0.5180 3.6092 -1.0357
H -2.3759 -3.5277 -0.9564
H 2.8643 -1.9282 -0.4067
C 1.4367 2.8454 1.4876
C 2.6016 -1.0498 0.1849
H -0.8715 1.0984 -0.5487
H 4.5772 -0.1712 0.1491
C 1.7140 1.8292 0.4628
H 3.8427 2.1985 0.3180
C 0.0565 -1.5884 0.2674
H -5.1975 -2.2112 -0.9118
H 0.3244 -2.1321 1.1773
H 1.0897 -0.3487 -1.1536
H -2.0143 -3.3214 0.7632
H -0.3748 3.4778 -0.4265
H 1.0358 4.4877 -0.6486
C 0.7990 0.6121 0.7313
H -3.9450 -1.9022 -2.1227
C -2.7823 -3.2010 0.0009
C 3.5573 0.0994 -0.1281
H 0.9513 0.3555 1.7874
H -1.6219 -0.9289 1.5049
C 1.1767 -0.6138 -0.0953
H -3.6185 -3.8494 0.2621
C 3.1902 1.3799 0.6229
H 0.2549 3.7662 -2.0767
H 2.6856 -1.3345 1.2394
C -4.3308 -1.5966 -1.1507
C 1.4268 2.4149 -0.9346
C -3.2576 -1.7610 -0.0975
H 3.3530 1.2248 1.6925
N 1.2236 3.6298 2.3111
H -1.2203 1.3971 1.1614
H -0.1376 -2.3182 -0.5151
H -3.6521 -1.4501 0.8788
O 1.9209 1.9045 -1.9134
C -1.1984 -0.7095 0.5199
SMILES: CC(=O)[C@]1(C#N)CCC[C@H]2C[C@H](OC(C)C)C[C@@H]21